Calculated conformers (isolated molecules, atoms numbered as in the SMILES, hydrogens last, from a machine-learned potential, ±0.1 kcal/mol)

CC/C(=N/CCC(=O)O)OC

conformer	shape	energy above the lowest (kcal/mol)
1	C1-C2-C3-N4 3°; C3-N4-C5-C6 -166°; N4-C5-C6-C7 -59°; C5-C6-C7-O8 -137°; C6-C7-O9-H21 -6°; hydrogen bond O9-H···N4 1.77 Å	0.00
2	C1-C2-C3-N4 -96°; C3-N4-C5-C6 167°; N4-C5-C6-C7 60°; C5-C6-C7-O8 136°; C6-C7-O9-H21 6°; hydrogen bond O9-H···N4 1.79 Å	1.12
3	C1-C2-C3-N4 94°; C3-N4-C5-C6 166°; N4-C5-C6-C7 60°; C5-C6-C7-O8 136°; C6-C7-O9-H21 7°; hydrogen bond O9-H···N4 1.79 Å	1.29
4	C1-C2-C3-N4 0°; C3-N4-C5-C6 85°; N4-C5-C6-C7 174°; C5-C6-C7-O8 0°; C6-C7-O9-H21 -180°	2.53

O=C(CCc1ccccc1)CC(O)O

conformer	shape	energy above the lowest (kcal/mol)
1	O1-C2-C3-C4 -14°; C2-C3-C4-C5 -72°; C3-C4-C5-C6 -77°; O1-C2-C11-C12 67°; C2-C11-C12-O13 -65°; hydrogen bond O13-H···O1 2.02 Å	0.00
2	O1-C2-C3-C4 3°; C2-C3-C4-C5 78°; C3-C4-C5-C6 170°; O1-C2-C11-C12 -58°; C2-C11-C12-O13 63°; hydrogen bond O13-H···O1 1.98 Å	0.72
3	O1-C2-C3-C4 108°; C2-C3-C4-C5 178°; C3-C4-C5-C6 85°; O1-C2-C11-C12 56°; C2-C11-C12-O13 60°; hydrogen bond O14-H···O1 1.95 Å	1.20
4	O1-C2-C3-C4 133°; C2-C3-C4-C5 -49°; C3-C4-C5-C6 -35°; O1-C2-C11-C12 49°; C2-C11-C12-O13 -62°; hydrogen bond O13-H···O1 1.93 Å	1.28
5	O1-C2-C3-C4 0°; C2-C3-C4-C5 180°; C3-C4-C5-C6 90°; O1-C2-C11-C12 0°; C2-C11-C12-O13 63°; hydrogen bond O13-H···O1 2.20 Å; hydrogen bond O14-H···O1 2.21 Å	1.60

c1ccc(CCOCC2CCC2)cc1

conformer	shape	energy above the lowest (kcal/mol)
1	C3-C4-C5-C6 -82°; C4-C5-C6-O7 65°; C5-C6-O7-C8 -177°; C6-O7-C8-C9 174°; O7-C8-C9-C10 50°	0.00
2	C3-C4-C5-C6 94°; C4-C5-C6-O7 65°; C5-C6-O7-C8 -174°; C6-O7-C8-C9 178°; O7-C8-C9-C10 52°	0.01
3	C3-C4-C5-C6 95°; C4-C5-C6-O7 180°; C5-C6-O7-C8 -179°; C6-O7-C8-C9 -180°; O7-C8-C9-C10 54°	0.28
4	C3-C4-C5-C6 -102°; C4-C5-C6-O7 -68°; C5-C6-O7-C8 170°; C6-O7-C8-C9 -176°; O7-C8-C9-C10 170°	0.39
5	C3-C4-C5-C6 -89°; C4-C5-C6-O7 179°; C5-C6-O7-C8 179°; C6-O7-C8-C9 -179°; O7-C8-C9-C10 69°	0.46

O=[N+]([O-])C/C=C/C[N+](=O)[O-]

conformer	shape	energy above the lowest (kcal/mol)
1	O1-N2-C4-C5 126°; N2-C4-C5-C6 -120°; C5-C6-C7-N8 119°; C6-C7-N8-O9 -127°	0.00
2	O1-N2-C4-C5 58°; N2-C4-C5-C6 123°; C5-C6-C7-N8 124°; C6-C7-N8-O9 57°	0.43
3	O1-N2-C4-C5 88°; N2-C4-C5-C6 0°; C5-C6-C7-N8 0°; C6-C7-N8-O9 88°	1.51

O=[N+]([O-])C/C=C\C[N+](=O)[O-]

conformer	shape	energy above the lowest (kcal/mol)
1	O1-N2-C4-C5 -83°; N2-C4-C5-C6 94°; C5-C6-C7-N8 94°; C6-C7-N8-O9 95°	0.00
2	O1-N2-C4-C5 -74°; N2-C4-C5-C6 85°; C5-C6-C7-N8 126°; C6-C7-N8-O9 66°	0.24
3	O1-N2-C4-C5 107°; N2-C4-C5-C6 83°; C5-C6-C7-N8 132°; C6-C7-N8-O9 58°	0.25
4	O1-N2-C4-C5 57°; N2-C4-C5-C6 125°; C5-C6-C7-N8 -124°; C6-C7-N8-O9 123°	1.68

COCCN([C@@H](F)c1ncc(F)c(Br)n1)C(F)(F)CN

conformer	shape	energy above the lowest (kcal/mol)
1	C1-O2-C3-C4 180°; O2-C3-C4-N5 -69°; C3-C4-N5-C6 -101°; C4-N5-C6-F7 -62°; N5-C6-C8-N9 90°; hydrogen bond N20-H···O2 2.22 Å	0.00
2	C1-O2-C3-C4 177°; O2-C3-C4-N5 -179°; C3-C4-N5-C6 69°; C4-N5-C6-F7 -80°; N5-C6-C8-N9 85°	0.47
3	C1-O2-C3-C4 112°; O2-C3-C4-N5 -61°; C3-C4-N5-C6 107°; C4-N5-C6-F7 70°; N5-C6-C8-N9 84°	1.81
4	C1-O2-C3-C4 -82°; O2-C3-C4-N5 -176°; C3-C4-N5-C6 89°; C4-N5-C6-F7 96°; N5-C6-C8-N9 69°	2.56
5	C1-O2-C3-C4 -82°; O2-C3-C4-N5 -76°; C3-C4-N5-C6 49°; C4-N5-C6-F7 -77°; N5-C6-C8-N9 32°	2.60